## Enthalpies of isomers (computed, isolated molecules, 298.15 K)

### C4H7FO2S (±0.8 kJ/mol)

isomer               ΔH relative to the lowest isomer listed (kJ/mol)
C/C(=C/F)S(C)(=O)=O  17
C/C(=C\F)S(C)(=O)=O  0

### C10H18F2OSi (±1 kJ/mol)

isomer                              ΔH relative to the lowest isomer listed (kJ/mol)
C=C[C@@H](OC/C=C\C(F)F)[Si](C)(C)C  4
C=C[C@@H](OC/C=C/C(F)F)[Si](C)(C)C  0

### C8H9NO3 (±2 kJ/mol)

isomer                     ΔH relative to the lowest isomer listed (kJ/mol)
O=[N+]([O-])OCCc1ccccc1    75
Cc1ccc(CO[N+](=O)[O-])cc1  70
COc1ccc(C[N+](=O)[O-])cc1  0

### C4H8O2 (±0.7 kJ/mol)

isomer     ΔH relative to the lowest isomer listed (kJ/mol)
OC/C=C\CO  4
OC/C=C/CO  0

### C13H11NO2 (±1.1 kJ/mol)

isomer                             ΔH relative to the lowest isomer listed (kJ/mol)
C=CO[C@@H](C=O)/C=C\c1ccc(C#N)cc1  6
C=CO[C@@H](C=O)/C=C/c1ccc(C#N)cc1  0

### C14H18N2O3S (±1.3 kJ/mol)

isomer                                           ΔH relative to the lowest isomer listed (kJ/mol)
C#C[C@@H]1C[C@H](Sc2onnc2CCC)C[C@@H](C(C)=O)O1   10
C#C[C@@H]1C[C@@H](Sc2onnc2CCC)C[C@H](C(C)=O)O1   5
C#C[C@@H]1C[C@H](Sc2onnc2CCC)C[C@H](C(C)=O)O1    2
C#C[C@@H]1C[C@@H](Sc2onnc2CCC)C[C@@H](C(C)=O)O1  0